## Computed geometry (isolated molecules, Å, at the energy minimum)

22
C7H14O
H -0.3590 0.5003 -1.8579
O 1.1723 1.3423 1.4508
H -1.6583 -0.4305 -1.1420
H 1.1748 3.4429 1.7812
H -1.6470 1.8743 -0.2985
H 1.2605 -0.5456 -0.2989
H 0.8321 -1.5074 -2.5578
H 1.2365 -2.7736 -1.3961
H -1.3401 0.7640 1.0271
H -1.1242 -2.2092 0.6127
C -0.9217 1.1606 0.1009
C -0.6996 0.0486 -0.9212
C 0.4977 -2.0142 -1.6520
H -0.1826 -1.0904 1.6128
C -0.1383 -1.7600 0.7560
C 0.5162 2.5869 1.7114
C 0.3021 -1.0293 -0.5062
H -0.2775 2.5350 2.4465
H 0.8995 2.2847 -0.4174
C 0.3365 1.9068 0.4317
H -0.4402 -2.5247 -1.8811
H 0.5603 -2.5612 0.9981

Structure: CC(C)CC[C@H]1CO1

22
C6H12N2O2
H -2.5052 -0.6593 2.9313
H -0.5268 -1.4822 -0.8809
C 1.8638 -0.5076 -0.4929
N -1.0611 -0.9842 1.4717
C -0.5244 -0.3918 -0.7833
C -0.8893 -0.0405 0.6400
H -1.0804 -1.5592 3.4541
H -1.2779 0.0233 -1.4564
N 0.7681 0.1974 -1.1517
O -0.2038 2.2375 0.2761
H 0.3438 1.6700 -0.3323
C -1.0330 1.4433 0.9540
H -1.0116 0.2121 3.2471
C -1.4202 -0.7180 2.8564
H 1.9303 -1.5489 -0.8306
H 1.7122 -0.5059 0.5841
H 0.1602 0.7633 -3.0714
H 1.9089 0.6370 -2.8432
H 0.9322 -0.8357 -2.9990
H 2.8007 -0.0024 -0.7165
O -1.8373 1.8668 1.7409
C 0.9505 0.1849 -2.5972

Structure: C/N=C(/CN(C)C)C(=O)O